One bond to hydrogen stretched or pressed, calculated positions (pm) and forces (nN, ±0.014). Atoms in the order of the SMILES, hydrogens last

molecule               bond    relaxed length (pm)  length (pm)  force on H, away from its neighbour (nN)  energy above the relaxed shape (zJ)
CO[C@H]1CCC=C[C@H]1Br  C7–H19  108.2                99.5         6.185                                     25

CO[C@H]1CCC=C[C@H]1Br:

atom x y z Fx Fy Fz
C1 -243.5 113.2 88.0 -0.022 -0.022 0.003
O2 -185.0 -10.2 52.5 -0.009 0.008 0.000
C3 -45.4 -4.7 38.9 0.019 0.061 -0.010
C4 4.9 -145.0 13.3 -0.003 -0.044 0.041
C5 157.2 -148.2 18.8 0.012 -0.022 -0.044
C6 217.9 -34.7 -58.1 -0.061 -0.108 0.092
C7 149.0 72.2 -98.9 -2.692 -4.269 3.123
C8 4.1 91.1 -69.5 -0.043 -0.089 0.098
Br9 -98.4 68.7 -236.2 -0.004 -0.018 -0.011
H10 -195.1 155.5 176.7 0.010 0.008 -0.005
H11 -347.8 93.1 110.6 0.002 0.004 0.006
H12 -238.7 185.5 6.2 0.006 0.004 0.001
H13 -1.2 33.2 132.7 -0.004 -0.008 -0.011
H14 -38.4 -211.9 87.5 0.009 0.021 -0.020
H15 -30.4 -176.7 -84.8 0.001 -0.006 -0.023
H16 191.5 -143.0 122.5 0.001 -0.007 0.025
H17 194.4 -242.9 -20.4 -0.009 0.017 0.004
H18 323.6 -40.3 -81.0 0.001 0.008 -0.002
H19 193.7 143.9 -151.5 2.782 4.458 -3.262
H20 -16.3 194.5 -42.7 0.004 0.002 -0.005